Calculated conformers (gas phase, atoms numbered as in the SMILES, hydrogens last, ±0.1 kcal/mol):

**NCCO/C=C/B(O)O**

conformer: shape | relative energy (kcal/mol)
1: H10-N1-C2-C3 -62°; N1-C2-C3-O4 65°; C2-C3-O4-C5 -178°; C3-O4-C5-C6 0°; C5-C6-B7-O8 -180° | 0.00
2: H10-N1-C2-C3 55°; N1-C2-C3-O4 -62°; C2-C3-O4-C5 178°; C3-O4-C5-C6 0°; C5-C6-B7-O8 179° | 2.64
3: H10-N1-C2-C3 73°; N1-C2-C3-O4 -179°; C2-C3-O4-C5 179°; C3-O4-C5-C6 0°; C5-C6-B7-O8 180° | 3.82
4: H10-N1-C2-C3 -177°; N1-C2-C3-O4 63°; C2-C3-O4-C5 82°; C3-O4-C5-C6 1°; C5-C6-B7-O8 -179° | 3.92
5: H10-N1-C2-C3 -59°; N1-C2-C3-O4 -179°; C2-C3-O4-C5 180°; C3-O4-C5-C6 1°; C5-C6-B7-O8 -163° | 4.58

**NCCO/C=C/[C@@H]1CO1**

1: H10-N1-C2-C3 -179°; N1-C2-C3-O4 65°; C2-C3-O4-C5 -177°; C3-O4-C5-C6 -1°; C5-C6-C7-C8 73° | 0.00
2: H10-N1-C2-C3 62°; N1-C2-C3-O4 62°; C2-C3-O4-C5 -179°; C3-O4-C5-C6 0°; C5-C6-C7-C8 73° | 0.17
3: H10-N1-C2-C3 -55°; N1-C2-C3-O4 62°; C2-C3-O4-C5 -178°; C3-O4-C5-C6 -1°; C5-C6-C7-C8 -37° | 0.87
4: H10-N1-C2-C3 54°; N1-C2-C3-O4 -62°; C2-C3-O4-C5 179°; C3-O4-C5-C6 -1°; C5-C6-C7-C8 -37° | 0.90
5: H10-N1-C2-C3 55°; N1-C2-C3-O4 -62°; C2-C3-O4-C5 172°; C3-O4-C5-C6 166°; C5-C6-C7-C8 72° | 1.87

**NCCO/C=C\[C@@H]1CO1**

1: H10-N1-C2-C3 -171°; N1-C2-C3-O4 -66°; C2-C3-O4-C5 89°; C3-O4-C5-C6 -165°; C5-C6-C7-C8 -151° | 0.00
2: H10-N1-C2-C3 61°; N1-C2-C3-O4 -66°; C2-C3-O4-C5 176°; C3-O4-C5-C6 -177°; C5-C6-C7-C8 -151° | 0.04
3: H10-N1-C2-C3 -166°; N1-C2-C3-O4 -178°; C2-C3-O4-C5 -176°; C3-O4-C5-C6 -168°; C5-C6-C7-C8 -150° | 1.21
4: H10-N1-C2-C3 -77°; N1-C2-C3-O4 178°; C2-C3-O4-C5 -180°; C3-O4-C5-C6 -167°; C5-C6-C7-C8 -150° | 1.28

**NCCO/C=C/OC(F)(F)F**

1: H12-N1-C2-C3 56°; N1-C2-C3-O4 -62°; C2-C3-O4-C5 179°; C3-O4-C5-C6 1°; C5-C6-O7-C8 179° | 0.00
2: H12-N1-C2-C3 -62°; N1-C2-C3-O4 63°; C2-C3-O4-C5 80°; C3-O4-C5-C6 2°; C5-C6-O7-C8 120° | 0.43
3: H12-N1-C2-C3 -62°; N1-C2-C3-O4 65°; C2-C3-O4-C5 -169°; C3-O4-C5-C6 -152°; C5-C6-O7-C8 122° | 0.67
4: H12-N1-C2-C3 -76°; N1-C2-C3-O4 178°; C2-C3-O4-C5 -179°; C3-O4-C5-C6 -1°; C5-C6-O7-C8 -178° | 0.94
5: H12-N1-C2-C3 60°; N1-C2-C3-O4 180°; C2-C3-O4-C5 -180°; C3-O4-C5-C6 0°; C5-C6-O7-C8 -179° | 1.04

**NCCO/C=C\OC(F)(F)F**

1: H12-N1-C2-C3 179°; N1-C2-C3-O4 65°; C2-C3-O4-C5 -174°; C3-O4-C5-C6 -10°; C5-C6-O7-C8 130° | 0.00
2: H12-N1-C2-C3 58°; N1-C2-C3-O4 -61°; C2-C3-O4-C5 -77°; C3-O4-C5-C6 149°; C5-C6-O7-C8 162° | 0.05
3: H12-N1-C2-C3 -55°; N1-C2-C3-O4 60°; C2-C3-O4-C5 179°; C3-O4-C5-C6 164°; C5-C6-O7-C8 169° | 0.14
4: H12-N1-C2-C3 -62°; N1-C2-C3-O4 -62°; C2-C3-O4-C5 176°; C3-O4-C5-C6 172°; C5-C6-O7-C8 170° | 0.14
5: H12-N1-C2-C3 -56°; N1-C2-C3-O4 60°; C2-C3-O4-C5 76°; C3-O4-C5-C6 10°; C5-C6-O7-C8 -177° | 1.25

**NCCO/C=C/c1ccc(Cl)cc1**

1: H14-N1-C2-C3 63°; N1-C2-C3-O4 -65°; C2-C3-O4-C5 179°; C3-O4-C5-C6 0°; C5-C6-C7-C8 157° | 0.00
2: H14-N1-C2-C3 54°; N1-C2-C3-O4 -61°; C2-C3-O4-C5 180°; C3-O4-C5-C6 -1°; C5-C6-C7-C8 -24° | 0.23
3: H14-N1-C2-C3 -167°; N1-C2-C3-O4 -178°; C2-C3-O4-C5 179°; C3-O4-C5-C6 2°; C5-C6-C7-C8 23° | 1.18
4: H14-N1-C2-C3 60°; N1-C2-C3-O4 180°; C2-C3-O4-C5 -178°; C3-O4-C5-C6 -1°; C5-C6-C7-C8 158° | 1.26
5: H14-N1-C2-C3 -57°; N1-C2-C3-O4 59°; C2-C3-O4-C5 82°; C3-O4-C5-C6 -1°; C5-C6-C7-C8 -26° | 1.69